A distorted molecule: computed positions (bohr) and forces (hartree/bohr, ±0.00018); atoms in the order of the SMILES, hydrogens last

## O=C(O)C/C=C/C=C\c1ccc(Cl)cc1

Energy above the relaxed shape: 0.0912 hartree

atom x y z Fx Fy Fz
O1 0.847 3.457 -8.507 -0.0399 -0.0293 0.0241
C2 -0.831 1.906 -8.008 0.0559 0.0118 -0.0996
O3 -1.483 0.156 -9.968 0.0011 0.0219 0.0256
C4 -2.251 1.620 -5.704 0.0010 -0.0843 0.0123
C5 -1.162 3.000 -3.636 0.0125 -0.0249 0.0713
C6 -0.658 1.941 -1.275 -0.0317 -0.0149 -0.0942
C7 0.226 3.172 0.726 0.0458 0.1309 0.1324
C8 0.791 2.521 3.333 -0.0086 0.0078 -0.1118
C9 1.018 -0.043 4.026 0.0028 -0.0439 0.0030
C10 0.199 -0.750 6.340 -0.0455 0.0597 0.0680
C11 0.118 -3.186 7.264 -0.0160 0.0030 0.0328
C12 0.960 -4.997 5.711 0.0263 -0.0525 -0.0214
Cl13 1.017 -8.215 6.730 -0.0017 0.0190 -0.0058
C14 2.022 -4.448 3.298 -0.0065 -0.0922 0.0113
C15 1.907 -2.100 2.528 0.0274 0.0942 -0.0655
H16 -0.603 0.657 -11.528 -0.0042 0.0006 0.0219
H17 -2.531 -0.587 -5.347 0.0153 0.0436 -0.0029
H18 -4.134 2.048 -6.012 -0.0412 0.0197 -0.0121
H19 -0.824 4.929 -3.893 0.0075 0.0271 -0.0045
H20 -1.100 0.046 -0.962 -0.0067 -0.0343 -0.0036
H21 0.332 5.477 0.510 -0.0014 -0.0585 0.0010
H22 1.343 3.952 4.613 -0.0008 0.0134 0.0099
H23 -0.758 0.877 7.603 0.0265 -0.0398 -0.0268
H24 -0.650 -3.632 9.163 0.0071 0.0044 -0.0176
H25 2.710 -6.086 2.027 -0.0105 0.0324 0.0262
H26 2.788 -1.493 0.649 -0.0146 -0.0150 0.0259